Computed geometry and vibrations (gas phase, Å, at the energy minimum):

C[S@@](=O)C1=CCC[C@@H]1OC(F)(F)F, C7H9F3O2S:

Harmonic vibrations (cm^-1): 23, 36, 52, 88, 124, 147, 185, 220, 249, 264, 307, 349, 388, 425, 476, 488, 564, 625, 637, 678, 692, 728, 802, 858, 887, 898, 940, 950, 962, 976, 1018, 1056, 1070, 1100, 1123, 1177, 1188, 1247, 1266, 1267, 1309, 1324, 1329, 1339, 1365, 1418, 1456, 1473, 1478, 1498, 1663, 3044, 3051, 3073, 3097, 3101, 3138, 3150, 3161, 3216
Zero-point energy: 100.4 kcal/mol
Entropy at 298.15 K (vibrations below 60 cm^-1 counted as 60): 477.6 J/(mol K)
Rotational constants (GHz): 1.035, 0.491, 0.389

22
C7H9F3O2S
C -2.258 -1.185 -1.318
S -2.204 -0.617 0.389
O -2.658 -1.746 1.232
C -0.438 -0.569 0.525
C 0.229 -1.279 1.437
C 1.692 -0.939 1.443
C 1.862 -0.076 0.181
C 0.453 0.394 -0.202
O 0.170 1.724 0.313
C 0.218 2.701 -0.594
F -0.708 2.555 -1.555
F 0.006 3.853 0.011
F 1.401 2.764 -1.224
H -3.309 -1.307 -1.567
H -1.735 -2.136 -1.386
H -1.811 -0.433 -1.966
H -0.248 -1.982 2.105
H 1.943 -0.395 2.355
H 2.321 -1.828 1.419
H 2.253 -0.685 -0.633
H 2.526 0.774 0.314
H 0.296 0.412 -1.279

C=CCNS(=O)(=O)COC, C5H11NO3S:

Harmonic vibrations (cm^-1): 33, 63, 85, 91, 132, 172, 182, 216, 262, 339, 349, 391, 452, 477, 501, 564, 603, 666, 767, 883, 931, 948, 953, 982, 1007, 1024, 1102, 1152, 1168, 1185, 1190, 1233, 1271, 1299, 1316, 1340, 1365, 1395, 1454, 1462, 1468, 1487, 1501, 1511, 1525, 1698, 3019, 3028, 3037, 3103, 3115, 3119, 3146, 3162, 3174, 3241, 3567
Zero-point energy: 107.1 kcal/mol
Entropy at 298.15 K (vibrations below 60 cm^-1 counted as 60): 450.2 J/(mol K)
Rotational constants (GHz): 1.715, 0.720, 0.590

21
C5H11NO3S
C 0.839 -1.596 3.238
C 1.428 -1.509 2.047
C 0.670 -1.342 0.769
N 1.083 -0.094 0.122
S 0.749 0.140 -1.453
O 1.241 1.441 -1.776
O 1.162 -1.025 -2.167
C -1.044 0.181 -1.565
O -1.596 1.146 -0.729
C -1.708 2.433 -1.333
H -0.237 -1.546 3.334
H 1.415 -1.724 4.143
H 2.507 -1.549 1.959
H -0.405 -1.361 0.970
H 0.910 -2.146 0.075
H 0.908 0.743 0.661
H -1.278 0.334 -2.622
H -1.396 -0.801 -1.253
H -0.730 2.827 -1.604
H -2.341 2.375 -2.221
H -2.178 3.075 -0.596

C1CC[C@@H]2[C@@H](C1)C[C@H]1OCC[C@@H]21, C11H18O:

Harmonic vibrations (cm^-1): 74, 108, 186, 217, 234, 304, 325, 379, 429, 458, 467, 480, 566, 577, 632, 731, 802, 833, 853, 858, 876, 897, 926, 941, 953, 960, 974, 1022, 1039, 1054, 1070, 1078, 1093, 1110, 1119, 1139, 1140, 1174, 1201, 1217, 1224, 1241, 1258, 1271, 1286, 1297, 1306, 1313, 1324, 1338, 1347, 1359, 1366, 1375, 1376, 1385, 1394, 1408, 1415, 1488, 1490, 1492, 1493, 1497, 1505, 1526, 2960, 2978, 2992, 3012, 3013, 3017, 3021, 3036, 3055, 3063, 3065, 3069, 3074, 3078, 3080, 3106, 3108, 3121
Zero-point energy: 173.2 kcal/mol
Entropy at 298.15 K (vibrations below 60 cm^-1 counted as 60): 404.1 J/(mol K)
Rotational constants (GHz): 1.952, 0.677, 0.562

30
C11H18O
C 1.551 -0.698 -2.384
C 0.409 0.279 -2.670
C -0.782 0.062 -1.735
C -0.307 0.128 -0.296
C 0.798 -0.888 -0.020
C 1.997 -0.654 -0.921
C 0.973 -0.761 1.488
C -0.469 -0.651 2.013
O -0.626 0.291 3.071
C -1.038 1.519 2.487
C -2.000 1.116 1.379
C -1.322 -0.134 0.816
H 1.216 -1.713 -2.618
H 2.394 -0.486 -3.043
H 0.096 0.189 -3.711
H 0.776 1.302 -2.538
H -1.559 0.805 -1.929
H -1.225 -0.922 -1.920
H 0.131 1.124 -0.129
H 0.391 -1.884 -0.241
H 2.426 0.327 -0.694
H 2.777 -1.396 -0.739
H 1.502 0.167 1.721
H 1.524 -1.583 1.944
H -0.822 -1.608 2.395
H -1.486 2.124 3.271
H -0.175 2.058 2.078
H -2.972 0.875 1.808
H -2.133 1.894 0.627
H -2.045 -0.883 0.492

O=C(O)CSSCc1ccc([N+](=O)[O-])cc1, C9H9NO4S2:

Harmonic vibrations (cm^-1): 20, 31, 40, 49, 60, 77, 104, 130, 183, 228, 239, 266, 316, 360, 396, 407, 419, 499, 504, 528, 530, 624, 634, 641, 650, 683, 712, 772, 774, 816, 851, 873, 878, 884, 899, 914, 985, 1001, 1036, 1117, 1133, 1150, 1165, 1199, 1202, 1234, 1269, 1276, 1336, 1349, 1380, 1386, 1432, 1448, 1470, 1535, 1583, 1649, 1655, 1817, 3060, 3061, 3120, 3153, 3184, 3207, 3235, 3235, 3767
Zero-point energy: 111.2 kcal/mol
Entropy at 298.15 K (vibrations below 60 cm^-1 counted as 60): 538.3 J/(mol K)
Rotational constants (GHz): 0.877, 0.202, 0.183

25
C9H9NO4S2
O 2.294 1.816 -0.230
C 3.295 1.306 -0.658
O 4.455 1.973 -0.795
C 3.464 -0.122 -1.115
S 1.997 -1.159 -0.990
S 1.878 -1.564 0.993
C 0.747 -0.285 1.655
C -0.592 -0.295 0.991
C -0.890 0.650 0.011
C -2.121 0.635 -0.633
C -3.041 -0.338 -0.279
N -4.345 -0.357 -0.951
O -4.551 0.482 -1.816
O -5.149 -1.212 -0.605
C -2.774 -1.294 0.691
C -1.540 -1.266 1.320
H 4.294 2.877 -0.496
H 4.292 -0.571 -0.568
H 3.745 -0.109 -2.170
H 1.226 0.686 1.571
H 0.668 -0.560 2.708
H -0.149 1.393 -0.250
H -2.374 1.356 -1.394
H -3.522 -2.032 0.935
H -1.307 -2.008 2.073

O=C(O)C[C@@H]1CC[C@@H]1CCl, C7H11ClO2:

Harmonic vibrations (cm^-1): 34, 58, 111, 139, 171, 191, 241, 333, 369, 404, 515, 568, 633, 660, 677, 703, 780, 809, 879, 890, 908, 962, 976, 1004, 1058, 1090, 1115, 1165, 1167, 1195, 1221, 1233, 1260, 1272, 1288, 1296, 1307, 1324, 1376, 1387, 1430, 1468, 1480, 1491, 1503, 1806, 3053, 3059, 3068, 3072, 3077, 3092, 3097, 3123, 3138, 3151, 3770
Zero-point energy: 109.6 kcal/mol
Entropy at 298.15 K (vibrations below 60 cm^-1 counted as 60): 420.8 J/(mol K)
Rotational constants (GHz): 1.599, 0.784, 0.669

21
C7H11ClO2
O -2.335 -0.046 -1.167
C -1.452 -0.677 -1.693
O -1.693 -1.578 -2.666
C 0.007 -0.588 -1.355
C 0.332 0.598 -0.474
C 1.778 0.748 0.049
C 1.208 1.213 1.409
C -0.183 0.679 0.990
C -0.644 -0.590 1.667
Cl 0.611 -1.875 1.774
H -2.649 -1.586 -2.797
H 0.570 -0.542 -2.289
H 0.290 -1.529 -0.877
H 0.026 1.511 -0.987
H 2.422 1.444 -0.485
H 2.279 -0.214 0.133
H 1.648 0.766 2.298
H 1.210 2.296 1.515
H -1.007 1.383 1.113
H -1.490 -1.029 1.146
H -0.927 -0.384 2.696

O=C(O)C[C@@H]1CC[C@H]1CCl, C7H11ClO2:

Harmonic vibrations (cm^-1): 36, 67, 82, 101, 152, 178, 244, 304, 368, 419, 484, 531, 614, 658, 660, 747, 798, 830, 880, 895, 905, 952, 958, 1033, 1081, 1104, 1134, 1155, 1170, 1181, 1217, 1250, 1255, 1264, 1281, 1285, 1308, 1315, 1369, 1400, 1435, 1462, 1487, 1496, 1510, 1812, 3043, 3046, 3056, 3062, 3066, 3086, 3092, 3121, 3138, 3169, 3769
Zero-point energy: 109.4 kcal/mol
Entropy at 298.15 K (vibrations below 60 cm^-1 counted as 60): 429.3 J/(mol K)
Rotational constants (GHz): 1.640, 0.645, 0.491

21
C7H11ClO2
O -1.576 -0.881 -1.828
C -2.159 -0.312 -0.941
O -3.439 0.094 -1.061
C -1.592 0.027 0.408
C -0.144 -0.372 0.565
C 0.560 -0.019 1.892
C 1.841 0.281 1.083
C 0.957 0.437 -0.171
C 1.473 -0.093 -1.481
Cl 2.926 0.829 -1.988
H -3.725 -0.166 -1.946
H -1.723 1.100 0.567
H -2.218 -0.465 1.157
H -0.021 -1.433 0.341
H 0.604 -0.785 2.662
H 0.143 0.894 2.320
H 2.452 1.128 1.380
H 2.473 -0.603 0.996
H 0.642 1.477 -0.285
H 1.782 -1.131 -1.389
H 0.745 -0.007 -2.279